# Calculated electron affinities of radicals (gas phase, 298.15 K, ±2 kJ/mol)

radical	anion	electron affinity (kJ/mol)
CP(C)C1C[C](C=O)S1	CP(C)C1C[C-](C=O)S1	161.7